**Calculated enthalpies of isomers (gas phase, 298.15 K)**

**C8H11NOS (±0.009 eV)**

isomer: ΔH relative to the lowest isomer listed (eV)
CN(/C=C/c1cccs1)CO: 0.000
CN(/C=C\c1cccs1)CO: 0.190

**C7H9F3O2S (±0.01 eV)**

CS[C@H]1CC[C@@H](OC(F)(F)F)C1=O: 0.000
CS[C@H]1CC[C@H](OC(F)(F)F)C1=O: 0.015

**C12H11NO3 (±0.011 eV)**

N#Cc1ccc([C@H](O)/C=C/C(=O)CO)cc1: 0.000
N#Cc1ccc([C@H](O)/C=C\C(=O)CO)cc1: 0.013

**C6H12N2O (±0.008 eV)**

CN(C)C/C=C\C(N)=O: 0.000
CN(C)C/C=C/C(N)=O: 0.007

**C8H16Si (±0.008 eV)**

C=CC[C@H]1CC[C@@H]([SiH3])C1: 0.000
C=CC[C@H]1CC[C@H]([SiH3])C1: 0.007

**C13H14O2 (±0.011 eV)**

C1=C(Oc2ccccc2)[C@H]([C@H]2CO2)CC1: 0.000
C1=C(Oc2ccccc2)[C@H]([C@@H]2CO2)CC1: 0.021

**C4H10FN3O (±0.018 eV)**

NCCNC(=O)NCF: 0.000
NC(N)C(=O)NCCF: 0.180
NC[C@H](N)C(=O)NCF: 0.183
NCCNC(=O)[C@H](N)F: 0.226
NCNC(=O)[C@H](N)CF: 0.237
CN(C)NC(=O)NCF: 1.033

**C10H18N6OP2 (±0.013 eV)**

CN[C@H](OCP(C)C)[P@@](C)c1nnc2n[nH]cc2n1: 0.000
CN[C@H](OCP(C)C)[P@](C)c1nnc2n[nH]cc2n1: 0.005